## Dissociation curves of CCC(C)(C)F and trimethylamine (CN(C)C), C···C, computed (isolated molecules, molecules kept rigid in the shapes that they have in contact, zero with the same shapes far apart, from a machine-learned potential, ±0.1 kcal/mol)

distance (Å)  interaction energy (kcal/mol)
3.15          -1.4
3.35          -3.4
3.55          -3.8
3.75          -3.6
3.95          -3.1
4.25          -2.3
4.55          -1.6
5.05          -0.9
5.55          -0.5
6.55          -0.2
7.55          -0.1
9.55          0.0